## Conformers (calculated, gas phase, atoms numbered as in the SMILES, hydrogens last, ±0.1 kcal/mol)

### COC(=O)CN(C)c1nsc(C#Cc2ncncc2C(C)C)n1

| conformer | shape | energy above the lowest (kcal/mol) |
| --- | --- | --- |
| 1 | C1-O2-C3-O4 -1°; O2-C3-C5-N6 -177°; C3-C5-N6-C7 -78°; C5-N6-C8-N9 -163°; C18-C19-C20-C21 -99° | 0.00 |
| 2 | C1-O2-C3-O4 -1°; O2-C3-C5-N6 -176°; C3-C5-N6-C7 -77°; C5-N6-C8-N9 11°; C18-C19-C20-C21 99° | 0.55 |
| 3 | C1-O2-C3-O4 0°; O2-C3-C5-N6 -173°; C3-C5-N6-C7 -78°; C5-N6-C8-N9 11°; C18-C19-C20-C21 -24° | 0.67 |
| 4 | C1-O2-C3-O4 -1°; O2-C3-C5-N6 180°; C3-C5-N6-C7 -77°; C5-N6-C8-N9 -162°; C18-C19-C20-C21 -117° | 0.94 |

### OB(O)[C@H]1CCN1

| conformer | shape | energy above the lowest (kcal/mol) |
| --- | --- | --- |
| 1 | H8-O1-B2-O3 -179°; O1-B2-O3-H9 1°; O1-B2-C4-C5 -91°; hydrogen bond O1-H···N7 2.17 Å | 0.00 |
| 2 | H8-O1-B2-O3 -179°; O1-B2-O3-H9 -179°; O1-B2-C4-C5 -91°; hydrogen bond O1-H···N7 2.16 Å | 2.39 |
| 3 | H8-O1-B2-O3 0°; O1-B2-O3-H9 -179°; O1-B2-C4-C5 -97° | 4.22 |

### C=C(C)CO/C=C/c1ccncc1

| conformer | shape | energy above the lowest (kcal/mol) |
| --- | --- | --- |
| 1 | C1-C2-C4-O5 -125°; C2-C4-O5-C6 -180°; C4-O5-C6-C7 1°; C6-C7-C8-C9 12° | 0.00 |
| 2 | C1-C2-C4-O5 142°; C2-C4-O5-C6 -74°; C4-O5-C6-C7 2°; C6-C7-C8-C9 -159° | 0.14 |
| 3 | C1-C2-C4-O5 6°; C2-C4-O5-C6 82°; C4-O5-C6-C7 -7°; C6-C7-C8-C9 162° | 0.52 |
| 4 | C1-C2-C4-O5 -126°; C2-C4-O5-C6 67°; C4-O5-C6-C7 -179°; C6-C7-C8-C9 -12° | 0.72 |

### C=C(C)CO/C=C\c1ccncc1

| conformer | shape | energy above the lowest (kcal/mol) |
| --- | --- | --- |
| 1 | C1-C2-C4-O5 -129°; C2-C4-O5-C6 68°; C4-O5-C6-C7 -172°; C6-C7-C8-C9 179° | 0.00 |
| 2 | C1-C2-C4-O5 -128°; C2-C4-O5-C6 70°; C4-O5-C6-C7 -166°; C6-C7-C8-C9 178° | 0.00 |
| 3 | C1-C2-C4-O5 -123°; C2-C4-O5-C6 -171°; C4-O5-C6-C7 -176°; C6-C7-C8-C9 -178° | 0.84 |
| 4 | C1-C2-C4-O5 126°; C2-C4-O5-C6 172°; C4-O5-C6-C7 180°; C6-C7-C8-C9 176° | 0.86 |